## Conformers (computed, isolated molecules, atoms numbered as in the SMILES, hydrogens last, ±0.4 kJ/mol)

### CC(=O)[C@]1(CC[C@@H](C)n2cnnn2)C[C@H]1COCN

conformer: shape | ΔE (kJ/mol)
1: C1-C2-C4-C5 -168°; C2-C4-C5-C6 61°; C4-C5-C6-C7 170°; C5-C6-C7-C8 171°; C6-C7-N9-C10 -61°; hydrogen bond N19-H···N11 2.23 Å | 0.00
2: C1-C2-C4-C5 -167°; C2-C4-C5-C6 60°; C4-C5-C6-C7 172°; C5-C6-C7-C8 167°; C6-C7-N9-C10 -61°; hydrogen bond N19-H···N11 2.22 Å | 5.26
3: C1-C2-C4-C5 -23°; C2-C4-C5-C6 -74°; C4-C5-C6-C7 -170°; C5-C6-C7-C8 -58°; C6-C7-N9-C10 83°; hydrogen bond N19-H···N12 2.23 Å | 10.90
4: C1-C2-C4-C5 65°; C2-C4-C5-C6 72°; C4-C5-C6-C7 -82°; C5-C6-C7-C8 170°; C6-C7-N9-C10 -77°; hydrogen bond N19-H···O3 2.29 Å | 21.20
5: C1-C2-C4-C5 164°; C2-C4-C5-C6 -60°; C4-C5-C6-C7 -76°; C5-C6-C7-C8 -56°; C6-C7-N9-C10 -138° | 21.25

### CC(=O)[C@]1(CC[C@@H](C)n2cnnn2)C[C@@H]1COCN

1: C1-C2-C4-C5 -33°; C2-C4-C5-C6 -70°; C4-C5-C6-C7 177°; C5-C6-C7-C8 177°; C6-C7-N9-C10 -69° | 0.00
2: C1-C2-C4-C5 165°; C2-C4-C5-C6 74°; C4-C5-C6-C7 176°; C5-C6-C7-C8 -179°; C6-C7-N9-C10 122° | 5.74
3: C1-C2-C4-C5 74°; C2-C4-C5-C6 49°; C4-C5-C6-C7 55°; C5-C6-C7-C8 74°; C6-C7-N9-C10 98° | 6.96
4: C1-C2-C4-C5 118°; C2-C4-C5-C6 -59°; C4-C5-C6-C7 -67°; C5-C6-C7-C8 176°; C6-C7-N9-C10 -58° | 9.61
5: C1-C2-C4-C5 119°; C2-C4-C5-C6 -61°; C4-C5-C6-C7 -89°; C5-C6-C7-C8 -59°; C6-C7-N9-C10 -127° | 12.52

### CC(=O)N[C@H]1C[C@@H](C2CC2)C(=O)O1

1: C1-C2-N4-C5 173°; C2-N4-C5-C6 150°; C6-C7-C8-C9 -88° | 0.00
2: C1-C2-N4-C5 171°; C2-N4-C5-C6 78°; C6-C7-C8-C9 -92° | 3.38
3: C1-C2-N4-C5 -13°; C2-N4-C5-C6 170°; C6-C7-C8-C9 -156° | 3.90
4: C1-C2-N4-C5 174°; C2-N4-C5-C6 77°; C6-C7-C8-C9 166° | 4.49
5: C1-C2-N4-C5 -14°; C2-N4-C5-C6 169°; C6-C7-C8-C9 38° | 6.18

### O=C(N[SiH3])NC(F)(F)F

1: O1-C2-N3-Si4 -1°; O1-C2-N5-C6 156°; C2-N5-C6-F7 -55° | 0.00
2: O1-C2-N3-Si4 1°; O1-C2-N5-C6 9°; C2-N5-C6-F7 176° | 9.40
3: O1-C2-N3-Si4 -159°; O1-C2-N5-C6 -5°; C2-N5-C6-F7 -177° | 16.17